**Bond lengths and angles, calculated (isolated molecules, atoms numbered as in the SMILES, hydrogens last)**

**CC(=O)N[C@H](NC(=O)c1ccccc1)[N+](=O)[O-]**

bond,length (Å)
C1-C2,1.502
C2=O3,1.213
C2-N4,1.379
N4-C5,1.403
C5-N6,1.421
N6-C7,1.375
C7=O8,1.219
C7-C9,1.487
C9:C10,1.395
C10:C11,1.390
C11:C12,1.390
C12:C13,1.392
C13:C14,1.387
C5-N15,1.570
N15=O16,1.219
N15-O17,1.212
C14:C9,1.394

angle,value (degrees)
C1-C2-O3,123.9
C1-C2-N4,114.3
O3-C2-N4,121.8
C2-N4-C5,118.8
N4-C5-N6,114.8
N4-C5-N15,110.0
N6-C5-N15,108.8
C5-N6-C7,118.9
N6-C7-O8,120.8
N6-C7-C9,116.4
O8-C7-C9,122.8
C7-C9-C10,122.6
C7-C9-C14,117.4
C10-C9-C14,120.0

**CC(C)(CC(F)(F)F)C(N)=O**

bond,length (Å)
C1-C2,1.527
C2-C3,1.534
C2-C4,1.534
C4-C5,1.506
C5-F6,1.340
C5-F7,1.344
C5-F8,1.337
C2-C9,1.536
C9-N10,1.358
C9=O11,1.216

angle,value (degrees)
C1-C2-C3,109.0
C1-C2-C4,112.7
C1-C2-C9,114.1
C3-C2-C4,107.2
C3-C2-C9,105.5
C4-C2-C9,107.9
C2-C4-C5,115.8
C4-C5-F6,112.5
C4-C5-F7,112.4
C4-C5-F8,111.0
F6-C5-F7,106.6
F6-C5-F8,107.3
F7-C5-F8,106.6
C2-C9-N10,117.1

**C=C(C)[C@H]1N[C@H]1c1ccc(C#N)cc1**

bond,length (Å)
C1=C2,1.337
C2-C3,1.499
C2-C4,1.486
C4-N5,1.472
N5-C6,1.460
C6-C7,1.487
C7:C8,1.395
C8:C9,1.386
C9:C10,1.397
C10-C11,1.434
C11#N12,1.158
C10:C13,1.396
C13:C14,1.387
C6-C4,1.497
C14:C7,1.393

angle,value (degrees)
C1-C2-C3,122.1
C1-C2-C4,118.3
C3-C2-C4,119.6
C2-C4-N5,119.0
C2-C4-C6,125.3
N5-C4-C6,58.9
C4-N5-C6,61.4
N5-C6-C7,117.6
N5-C6-C4,59.7
C7-C6-C4,124.0
C6-C7-C8,119.5
C6-C7-C14,121.0
C8-C7-C14,119.5
C7-C8-C9,120.6

**C=C(C)[C@H]1N[C@@H]1c1ccc(C#N)cc1**

bond,length (Å)
C1=C2,1.334
C2-C3,1.500
C2-C4,1.484
C4-N5,1.457
N5-C6,1.470
C6-C7,1.481
C7:C8,1.395
C8:C9,1.387
C9:C10,1.396
C10-C11,1.434
C11#N12,1.158
C10:C13,1.397
C13:C14,1.386
C6-C4,1.496
C14:C7,1.395

angle,value (degrees)
C1-C2-C3,122.7
C1-C2-C4,122.9
C3-C2-C4,114.5
C2-C4-N5,122.9
C2-C4-C6,119.7
N5-C4-C6,59.7
C4-N5-C6,61.5
N5-C6-C7,117.4
N5-C6-C4,58.8
C7-C6-C4,121.5
C6-C7-C8,119.7
C6-C7-C14,120.9
C8-C7-C14,119.4
C7-C8-C9,120.7

**CC(=O)CC(=O)/C=C\C[N+](=O)[O-]**

bond,length (Å)
C1-C2,1.502
C2=O3,1.209
C2-C4,1.525
C4-C5,1.518
C5=O6,1.217
C5-C7,1.477
C7=C8,1.339
C8-C9,1.491
C9-N10,1.503
N10=O11,1.220
N10-O12,1.219

angle,value (degrees)
C1-C2-O3,123.2
C1-C2-C4,116.1
O3-C2-C4,120.7
C2-C4-C5,108.1
C4-C5-O6,121.2
C4-C5-C7,116.3
O6-C5-C7,122.5
C5-C7-C8,123.1
C7-C8-C9,124.8
C8-C9-N10,111.6
C9-N10-O11,118.6
C9-N10-O12,116.0
O11-N10-O12,125.3

**CC(C)[C@H]1CCC[C@H]1N**

bond,length (Å)
C1-C2,1.525
C2-C3,1.525
C2-C4,1.526
C4-C5,1.538
C5-C6,1.545
C6-C7,1.540
C7-C8,1.524
C8-N9,1.465
C8-C4,1.534

angle,value (degrees)
C1-C2-C3,109.9
C1-C2-C4,111.6
C3-C2-C4,110.8
C2-C4-C5,114.6
C2-C4-C8,116.0
C5-C4-C8,103.3
C4-C5-C6,105.9
C5-C6-C7,105.5
C6-C7-C8,104.8
C7-C8-N9,108.7
C7-C8-C4,102.2
N9-C8-C4,109.9